Conformers, computed (gas phase, atoms numbered as in the SMILES, hydrogens last, ±0.4 kJ/mol)

C#CCC1=CCC[C@H]1C(C)(C)C:

conformer	shape	ΔE (kJ/mol)
1	C2-C3-C4-C5 129°; C7-C8-C9-C10 52°	0.0
2	C2-C3-C4-C5 1°; C7-C8-C9-C10 -167°	1.2
3	C2-C3-C4-C5 -67°; C7-C8-C9-C10 -66°	4.7
4	C2-C3-C4-C5 -100°; C7-C8-C9-C10 -172°	6.7

C#CCC1=CCC[C@H]1C=C:

conformer	shape	ΔE (kJ/mol)
1	C2-C3-C4-C5 0°; C7-C8-C9-C10 -125°	0.0
2	C2-C3-C4-C5 116°; C7-C8-C9-C10 -129°	1.4
3	C2-C3-C4-C5 -1°; C7-C8-C9-C10 100°	2.1
4	C2-C3-C4-C5 122°; C7-C8-C9-C10 -5°	6.1
5	C2-C3-C4-C5 2°; C7-C8-C9-C10 -6°	7.1

C#CCC1=CCC[C@H]1CCO:

conformer	shape	ΔE (kJ/mol)
1	C2-C3-C4-C5 2°; C7-C8-C9-C10 59°; C8-C9-C10-O11 73°; C9-C10-O11-H25 -68°	0.0
2	C2-C3-C4-C5 124°; C7-C8-C9-C10 -63°; C8-C9-C10-O11 -59°; C9-C10-O11-H25 -59°	1.8
3	C2-C3-C4-C5 122°; C7-C8-C9-C10 -60°; C8-C9-C10-O11 -61°; C9-C10-O11-H25 179°	3.3
4	C2-C3-C4-C5 2°; C7-C8-C9-C10 -63°; C8-C9-C10-O11 -177°; C9-C10-O11-H25 -177°	3.6
5	C2-C3-C4-C5 2°; C7-C8-C9-C10 -61°; C8-C9-C10-O11 -63°; C9-C10-O11-H25 68°	3.8